Electron affinities of radicals, calculated (isolated molecules, 298.15 K, machine-learned potential, ±2 kJ/mol):

radical                         anion                            electron affinity (kJ/mol)
C=Cc1cccc(C(=O)[CH]C(C)(C)C)c1  C=Cc1cccc(C(=O)[CH-]C(C)(C)C)c1  210
[CH2]C(=O)Oc1ccc(C(C)C)o1       [CH2-]C(=O)Oc1ccc(C(C)C)o1       214